Electron affinities of radicals, calculated (gas phase, 298.15 K, machine-learned potential, ±0.5 kcal/mol):

| radical | anion | electron affinity (kcal/mol) |
| --- | --- | --- |
| [CH2]C(=O)OCNCC | [CH2-]C(=O)OCNCC | 43.4 |
| [CH2]C(=O)NCC(=O)Br | [CH2-]C(=O)NCC(=O)Br | 47.7 |
| C=C(C)C=C([O])CF | C=C(C)C=C([O-])CF | 47.8 |
| CC(=O)N[CH]C(=O)Br | CC(=O)N[CH-]C(=O)Br | 59.8 |
| [NH]C(=O)c1csc(F)n1 | [NH-]C(=O)c1csc(F)n1 | 74.3 |
| CC(=O)[N]CC(=O)Br | CC(=O)[N-]CC(=O)Br | 78.7 |